Conformers (computed, gas phase, atoms numbered as in the SMILES, hydrogens last, ±0.4 kJ/mol):

NC/C=C/C=C\C=C/C(=O)O

{"conformer": "1", "shape": "H12-N1-C2-C3 -69°; N1-C2-C3-C4 -7°; C3-C4-C5-C6 -180°; C5-C6-C7-C8 179°; C7-C8-C9-O10 0°", "energy_above_the_lowest_kj_per_mol": 0.0}
{"conformer": "2", "shape": "H12-N1-C2-C3 175°; N1-C2-C3-C4 124°; C3-C4-C5-C6 -180°; C5-C6-C7-C8 -180°; C7-C8-C9-O10 -1°", "energy_above_the_lowest_kj_per_mol": 0.4}
{"conformer": "3", "shape": "H12-N1-C2-C3 -53°; N1-C2-C3-C4 117°; C3-C4-C5-C6 180°; C5-C6-C7-C8 -180°; C7-C8-C9-O10 0°", "energy_above_the_lowest_kj_per_mol": 0.7}
{"conformer": "4", "shape": "H12-N1-C2-C3 69°; N1-C2-C3-C4 7°; C3-C4-C5-C6 -180°; C5-C6-C7-C8 -179°; C7-C8-C9-O10 -179°", "energy_above_the_lowest_kj_per_mol": 5.8}
{"conformer": "5", "shape": "H12-N1-C2-C3 59°; N1-C2-C3-C4 0°; C3-C4-C5-C6 -180°; C5-C6-C7-C8 -180°; C7-C8-C9-O10 -180°", "energy_above_the_lowest_kj_per_mol": 6.3}

NC/C=C/C=C\C=C\C(=O)O

{"conformer": "1", "shape": "H12-N1-C2-C3 -54°; N1-C2-C3-C4 116°; C3-C4-C5-C6 -180°; C5-C6-C7-C8 -180°; C7-C8-C9-O10 0°", "energy_above_the_lowest_kj_per_mol": 0.0}
{"conformer": "2", "shape": "H12-N1-C2-C3 -173°; N1-C2-C3-C4 6°; C3-C4-C5-C6 180°; C5-C6-C7-C8 -179°; C7-C8-C9-O10 180°", "energy_above_the_lowest_kj_per_mol": 1.2}
{"conformer": "3", "shape": "H12-N1-C2-C3 -59°; N1-C2-C3-C4 0°; C3-C4-C5-C6 180°; C5-C6-C7-C8 -180°; C7-C8-C9-O10 -180°", "energy_above_the_lowest_kj_per_mol": 1.2}
{"conformer": "4", "shape": "H12-N1-C2-C3 53°; N1-C2-C3-C4 -116°; C3-C4-C5-C6 180°; C5-C6-C7-C8 -180°; C7-C8-C9-O10 180°", "energy_above_the_lowest_kj_per_mol": 1.7}
{"conformer": "5", "shape": "H12-N1-C2-C3 -63°; N1-C2-C3-C4 -124°; C3-C4-C5-C6 -180°; C5-C6-C7-C8 -180°; C7-C8-C9-O10 0°", "energy_above_the_lowest_kj_per_mol": 6.3}

C=C(N(C)C)[C@]1(Cl)C[C@@](C(=O)CC)(C(=O)NC2CC2)CN1

{"conformer": "1", "shape": "C1-C2-N3-C4 -132°; C1-C2-C6-Cl7 -139°; C8-C9-C10-O11 -113°; C9-C10-C12-C13 -143°; C8-C9-C14-O15 -139°", "energy_above_the_lowest_kj_per_mol": 0.0}
{"conformer": "2", "shape": "C1-C2-N3-C4 -31°; C1-C2-C6-Cl7 86°; C8-C9-C10-O11 -136°; C9-C10-C12-C13 155°; C8-C9-C14-O15 -11°", "energy_above_the_lowest_kj_per_mol": 3.8}
{"conformer": "3", "shape": "C1-C2-N3-C4 -4°; C1-C2-C6-Cl7 -99°; C8-C9-C10-O11 -143°; C9-C10-C12-C13 164°; C8-C9-C14-O15 13°", "energy_above_the_lowest_kj_per_mol": 5.1}
{"conformer": "4", "shape": "C1-C2-N3-C4 -4°; C1-C2-C6-Cl7 -90°; C8-C9-C10-O11 -120°; C9-C10-C12-C13 -116°; C8-C9-C14-O15 -2°", "energy_above_the_lowest_kj_per_mol": 11.7}
{"conformer": "5", "shape": "C1-C2-N3-C4 -145°; C1-C2-C6-Cl7 -129°; C8-C9-C10-O11 -122°; C9-C10-C12-C13 138°; C8-C9-C14-O15 -133°", "energy_above_the_lowest_kj_per_mol": 13.1}